Relaxed molecules: calculated positions (Å); atoms in no particular order

Positions:
F1 -1.713 1.969 2.625
C2 -0.878 1.241 0.011
H3 -0.718 -0.226 -2.733
O4 -1.816 0.993 -0.700
H5 1.228 -2.638 -2.939
C6 0.777 -1.584 2.133
C7 0.841 -1.074 -1.410
C8 -0.006 -0.957 -0.176
C9 0.283 -0.631 -2.732
F10 -0.657 3.849 2.600
C11 0.427 -1.912 0.892
C12 -0.640 2.602 0.626
H13 0.965 -0.182 -3.436
C14 -0.638 2.595 2.135
F15 0.439 2.001 2.651
C16 0.443 -2.096 -2.437
H17 -1.049 -1.137 -0.444
H18 -1.437 3.262 0.298
H19 0.447 -2.948 0.572
H20 0.320 2.994 0.298
O21 0.090 0.386 0.351
H22 0.768 -0.559 2.470
H23 1.078 -2.347 2.835
H24 -0.456 -2.665 -2.249
H25 1.900 -0.932 -1.242

SMILES: C=C[C@@H](OC(=O)CC(F)(F)F)C1CC1


Positions:
C1 2.265 1.195 -3.018
H2 -0.669 3.670 1.595
C3 0.045 0.325 -2.676
O4 -0.352 1.645 1.887
C5 0.888 1.311 -3.177
H6 -3.248 0.391 2.732
C7 0.120 -1.165 0.978
H8 2.349 -1.751 -1.338
H9 -1.653 -2.121 0.283
H10 -1.180 -1.473 2.655
H11 2.923 1.959 -3.407
C12 -0.946 -1.370 -0.078
C13 -1.151 2.747 1.858
H14 -1.027 0.420 -2.803
H15 -3.259 3.093 2.239
H16 0.472 2.165 -3.693
C17 -2.418 1.009 2.440
C18 0.559 -0.790 -2.012
O19 0.807 -2.392 1.155
O20 0.583 -0.725 3.299
H21 0.169 -2.759 -1.282
H22 -1.189 -2.008 -2.112
C23 -2.423 2.419 2.182
C24 -0.461 -0.725 2.322
C25 2.790 0.088 -2.359
C26 1.942 -0.895 -1.860
C27 -0.365 -1.819 -1.422
H28 3.859 -0.009 -2.233
C29 -1.143 0.591 2.246
H30 -1.492 -0.434 -0.211
H31 0.820 -0.388 0.645
H32 1.073 0.096 3.196
H33 1.311 -2.299 1.969

SMILES: O[C@@H](CCc1ccccc1)[C@@H](O)c1ccco1


Positions:
H1 0.159 1.789 -1.296
C2 1.768 2.040 1.624
C3 0.475 1.697 -0.268
H4 2.298 2.956 -0.255
C5 -1.451 0.168 0.419
C6 -0.106 -3.004 -1.100
H7 2.538 2.378 2.296
S8 0.521 1.015 2.195
H9 -0.922 -3.684 -0.895
H10 -2.251 -1.806 -0.106
H11 -2.235 0.298 1.159
O12 -1.916 0.121 -0.923
C13 -0.221 0.953 0.644
C14 1.620 2.323 0.297
H15 0.810 -3.427 -1.487
H16 0.591 -1.017 -1.092
C17 -1.453 -1.106 -0.330
C18 -0.225 -1.695 -0.882

SMILES: C=C[C@@H]1O[C@@H]1c1cccs1